## Vibrations of CC(=O)C[C@H]1C[N@]1Br, C5H8BrNO, calculated (isolated molecules, harmonic)

Vibrational wavenumbers, cm⁻¹: 10, 72, 97, 125, 234, 266, 294, 386, 399, 531, 551, 612, 782, 818, 864, 901, 946, 1012, 1038, 1075, 1119, 1135, 1154, 1212, 1246, 1276, 1315, 1401, 1423, 1465, 1472, 1484, 1497, 1774, 3044, 3055, 3114, 3119, 3134, 3165, 3166, 3234
Zero-point energy: 78.6 kcal/mol
Entropy at 298.15 K (vibrations below 60 cm^-1 counted as 60): 403.7 J/(mol K)
Rotational constants (GHz): 2.612, 0.706, 0.614